Electron affinities of radicals (calculated, gas phase, 298.15 K, ±0.03 eV):

| radical | anion | electron affinity (eV) |
| --- | --- | --- |
| C=C(C)[C](O)C(=O)Cc1ccc(Cl)cc1 | C=C(C)[C-](O)C(=O)Cc1ccc(Cl)cc1 | 1.878 |
| C=C(C)C([O])C(=O)Cc1ccc(Cl)cc1 | C=C(C)C([O-])C(=O)Cc1ccc(Cl)cc1 | 2.897 |
| C=C(C)C(O)C(=O)[CH]c1ccc(Cl)cc1 | C=C(C)C(O)C(=O)[CH-]c1ccc(Cl)cc1 | 2.687 |
| [NH]Nc1ccoc1 | [NH-]Nc1ccoc1 | 0.393 |
| N[N]c1ccoc1 | N[N-]c1ccoc1 | 0.812 |
| O=C([N]CCc1ccccc1)NCC1CC1 | O=C([N-]CCc1ccccc1)NCC1CC1 | 2.596 |
| O=C([N]CC1CC1)NCCc1ccccc1 | O=C([N-]CC1CC1)NCCc1ccccc1 | 2.558 |